## Conformers of C=CCNC(=O)CB(O)O (calculated, isolated molecules, atoms numbered as in the SMILES, hydrogens last, ±0.004 eV)

{"conformer": "1", "shape": "C1-C2-C3-N4 120°; C2-C3-N4-C5 119°; C3-N4-C5-O6 2°; N4-C5-C7-B8 -143°; C5-C7-B8-O9 -23°; hydrogen bond O9-H···O6 1.86 Å", "relative_energy_ev": 0.000}
{"conformer": "2", "shape": "C1-C2-C3-N4 7°; C2-C3-N4-C5 -105°; C3-N4-C5-O6 -3°; N4-C5-C7-B8 -138°; C5-C7-B8-O9 157°; hydrogen bond O10-H···O6 1.88 Å", "relative_energy_ev": 0.151}
{"conformer": "3", "shape": "C1-C2-C3-N4 -119°; C2-C3-N4-C5 -87°; C3-N4-C5-O6 1°; N4-C5-C7-B8 -77°; C5-C7-B8-O9 24°", "relative_energy_ev": 0.346}
{"conformer": "4", "shape": "C1-C2-C3-N4 -120°; C2-C3-N4-C5 -88°; C3-N4-C5-O6 -9°; N4-C5-C7-B8 -62°; C5-C7-B8-O9 57°; hydrogen bond N4-H···O9 2.23 Å", "relative_energy_ev": 0.370}
{"conformer": "5", "shape": "C1-C2-C3-N4 -121°; C2-C3-N4-C5 -97°; C3-N4-C5-O6 -2°; N4-C5-C7-B8 112°; C5-C7-B8-O9 -53°", "relative_energy_ev": 0.405}